# Reaction energies (calculated, gas phase, 298.15 K, machine-learned potential, ±0.03 eV)

| reaction | ΔH (eV) | ΔG (eV) |
| --- | --- | --- |
| C#CCC(Br)C(Br)C(=O)CC = C#CCC=CC(=O)CC + BrBr (bromine) | 1.123 | 0.603 |
| C=CC(O)(Cl)c1ccc(C(F)(F)F)cc1 + Cl (hydrogen chloride) = C=CC(O)c1ccc(C(F)(F)F)cc1 + ClCl (chlorine) | 1.382 | 1.331 |
| CC(C)=CN(C)C + O (water) = CN(C)CC(C)(C)O | -0.609 | -0.077 |